Computed bond dissociation enthalpies (isolated molecules, 298.15 K, from a machine-learned potential, ±2 kJ/mol)

CC(C)(C)CNS(=O)(=O)CO

| bond | radicals formed | bond dissociation enthalpy (kJ/mol) |
| --- | --- | --- |
| C-S | CC(C)(C)CN[S](=O)=O + [CH2]O | 298 |
| N-S | CC(C)(C)C[NH] + O=[S](=O)CO | 313 |
| C-C | C[C](C)C + [CH2]NS(=O)(=O)CO | 349 |
| C-C | [CH3] + C[C](C)CNS(=O)(=O)CO | 369 |
| C-N | [CH2]C(C)(C)C + [NH]S(=O)(=O)CO | 386 |
| C-H | CC(C)(C)CNS(=O)(=O)[CH]O + [H] | 394 |
| C-H | CC(C)(C)[CH]NS(=O)(=O)CO + [H] | 400 |
| C-O | [CH2]S(=O)(=O)NCC(C)(C)C + [OH] | 402 |
| N-H | CC(C)(C)C[N]S(=O)(=O)CO + [H] | 423 |
| C-H | [CH2]C(C)(C)CNS(=O)(=O)CO + [H] | 427 |
| O-H | CC(C)(C)CNS(=O)(=O)C[O] + [H] | 456 |

CC(C)(C)CNS(=O)(=O)CS(C)(=O)=O

| bond | radicals formed | bond dissociation enthalpy (kJ/mol) |
| --- | --- | --- |
| C-S | [CH2]S(=O)(=O)NCC(C)(C)C + C[S](=O)=O | 304 |
| C-S | CC(C)(C)CNS(=O)(=O)C[S](=O)=O + [CH3] | 316 |
| C-S | CC(C)(C)CN[S](=O)=O + [CH2]S(C)(=O)=O | 318 |
| N-S | CC(C)(C)C[NH] + CS(=O)(=O)C[S](=O)=O | 336 |
| C-C | C[C](C)C + [CH2]NS(=O)(=O)CS(C)(=O)=O | 352 |
| C-C | [CH3] + C[C](C)CNS(=O)(=O)CS(C)(=O)=O | 366 |
| C-N | [CH2]C(C)(C)C + CS(=O)(=O)CS([NH])(=O)=O | 398 |
| C-H | CC(C)(C)[CH]NS(=O)(=O)CS(C)(=O)=O + [H] | 401 |
| C-H | CC(C)(C)CNS(=O)(=O)[CH]S(C)(=O)=O + [H] | 430 |
| C-H | [CH2]C(C)(C)CNS(=O)(=O)CS(C)(=O)=O + [H] | 430 |
| N-H | CC(C)(C)C[N]S(=O)(=O)CS(C)(=O)=O + [H] | 436 |
| C-H | [CH2]S(=O)(=O)CS(=O)(=O)NCC(C)(C)C + [H] | 438 |

CC(C)(C)CNS(=O)(=O)C[N+](=O)[O-]

| bond | radicals formed | bond dissociation enthalpy (kJ/mol) |
| --- | --- | --- |
| C-N | [CH2]S(=O)(=O)NCC(C)(C)C + O=[N+][O-] | 236 |
| C-S | CC(C)(C)CN[S](=O)=O + [CH2][N+](=O)[O-] | 284 |
| N-S | CC(C)(C)C[NH] + O=[N+]([O-])C[S](=O)=O | 331 |
| C-C | C[C](C)C + [CH2]NS(=O)(=O)C[N+](=O)[O-] | 352 |
| C-C | [CH3] + C[C](C)CNS(=O)(=O)C[N+](=O)[O-] | 370 |
| C-N | [CH2]C(C)(C)C + [NH]S(=O)(=O)C[N+](=O)[O-] | 400 |
| C-H | CC(C)(C)[CH]NS(=O)(=O)C[N+](=O)[O-] + [H] | 401 |
| C-H | CC(C)(C)CNS(=O)(=O)[CH][N+](=O)[O-] + [H] | 423 |
| C-H | [CH2]C(C)(C)CNS(=O)(=O)C[N+](=O)[O-] + [H] | 427 |
| N-H | CC(C)(C)C[N]S(=O)(=O)C[N+](=O)[O-] + [H] | 432 |

CC(C)(C)CS(=O)(=O)NCBr

| bond | radicals formed | bond dissociation enthalpy (kJ/mol) |
| --- | --- | --- |
| C-Br | [CH2]NS(=O)(=O)CC(C)(C)C + [Br] | 281 |
| N-S | CC(C)(C)C[S](=O)=O + [NH]CBr | 311 |
| C-S | [CH2]C(C)(C)C + O=[S](=O)NCBr | 316 |
| C-C | [CH3] + C[C](C)CS(=O)(=O)NCBr | 353 |
| C-C | C[C](C)C + [CH2]S(=O)(=O)NCBr | 370 |
| C-N | CC(C)(C)CS([NH])(=O)=O + [CH2]Br | 374 |
| C-H | CC(C)(C)CS(=O)(=O)N[CH]Br + [H] | 405 |
| C-H | CC(C)(C)[CH]S(=O)(=O)NCBr + [H] | 412 |
| C-H | [CH2]C(C)(C)CS(=O)(=O)NCBr + [H] | 425 |
| N-H | CC(C)(C)CS(=O)(=O)[N]CBr + [H] | 441 |

CC(C)(C)CS(=O)(=O)NCC(=O)O

| bond | radicals formed | bond dissociation enthalpy (kJ/mol) |
| --- | --- | --- |
| N-S | CC(C)(C)C[S](=O)=O + [NH]CC(=O)O | 305 |
| C-S | [CH2]C(C)(C)C + O=C(O)CN[S](=O)=O | 309 |
| C-N | CC(C)(C)CS([NH])(=O)=O + [CH2]C(=O)O | 350 |
| C-C | [CH3] + C[C](C)CS(=O)(=O)NCC(=O)O | 351 |
| C-H | CC(C)(C)CS(=O)(=O)N[CH]C(=O)O + [H] | 354 |
| C-C | [CH2]NS(=O)(=O)CC(C)(C)C + O=[C]O | 364 |
| C-C | C[C](C)C + [CH2]S(=O)(=O)NCC(=O)O | 368 |
| C-H | CC(C)(C)[CH]S(=O)(=O)NCC(=O)O + [H] | 414 |
| C-H | [CH2]C(C)(C)CS(=O)(=O)NCC(=O)O + [H] | 430 |
| N-H | CC(C)(C)CS(=O)(=O)[N]CC(=O)O + [H] | 431 |
| C-O | CC(C)(C)CS(=O)(=O)NC[C]=O + [OH] | 460 |
| O-H | CC(C)(C)CS(=O)(=O)NCC([O])=O + [H] | 466 |

CC(C)(C)CS(=O)(=O)NCC(F)(F)F

| bond | radicals formed | bond dissociation enthalpy (kJ/mol) |
| --- | --- | --- |
| N-S | CC(C)(C)C[S](=O)=O + [NH]CC(F)(F)F | 309 |
| C-S | [CH2]C(C)(C)C + O=[S](=O)NCC(F)(F)F | 313 |
| C-C | [CH3] + C[C](C)CS(=O)(=O)NCC(F)(F)F | 351 |
| C-C | C[C](C)C + [CH2]S(=O)(=O)NCC(F)(F)F | 369 |
| C-N | CC(C)(C)CS([NH])(=O)=O + [CH2]C(F)(F)F | 373 |
| C-C | [CH2]NS(=O)(=O)CC(C)(C)C + F[C](F)F | 393 |
| C-H | CC(C)(C)CS(=O)(=O)N[CH]C(F)(F)F + [H] | 401 |
| C-H | CC(C)(C)[CH]S(=O)(=O)NCC(F)(F)F + [H] | 413 |
| N-H | CC(C)(C)CS(=O)(=O)[N]CC(F)(F)F + [H] | 425 |
| C-H | [CH2]C(C)(C)CS(=O)(=O)NCC(F)(F)F + [H] | 430 |
| C-F | CC(C)(C)CS(=O)(=O)NC[C](F)F + [F] | 535 |

CC(C)(C)CS(=O)(=O)NCC=O

| bond | radicals formed | bond dissociation enthalpy (kJ/mol) |
| --- | --- | --- |
| N-S | CC(C)(C)C[S](=O)=O + [NH]CC=O | 307 |
| C-S | [CH2]C(C)(C)C + O=CCN[S](=O)=O | 310 |
| C-C | [CH2]NS(=O)(=O)CC(C)(C)C + [CH]=O | 327 |
| C-H | CC(C)(C)CS(=O)(=O)N[CH]C=O + [H] | 335 |
| C-N | CC(C)(C)CS([NH])(=O)=O + [CH2]C=O | 339 |
| C-C | [CH3] + C[C](C)CS(=O)(=O)NCC=O | 352 |
| C-C | C[C](C)C + [CH2]S(=O)(=O)NCC=O | 368 |
| C-H | CC(C)(C)CS(=O)(=O)NC[C]=O + [H] | 379 |
| C-H | CC(C)(C)[CH]S(=O)(=O)NCC=O + [H] | 416 |
| N-H | CC(C)(C)CS(=O)(=O)[N]CC=O + [H] | 428 |
| C-H | [CH2]C(C)(C)CS(=O)(=O)NCC=O + [H] | 430 |

CC(C)(C)CS(=O)(=O)NCCN

| bond | radicals formed | bond dissociation enthalpy (kJ/mol) |
| --- | --- | --- |
| C-S | [CH2]C(C)(C)C + NCCN[S](=O)=O | 306 |
| N-S | CC(C)(C)C[S](=O)=O + [NH]CCN | 312 |
| C-C | [CH2]NS(=O)(=O)CC(C)(C)C + [CH2]N | 334 |
| C-C | [CH3] + C[C](C)CS(=O)(=O)NCCN | 351 |
| C-C | C[C](C)C + [CH2]S(=O)(=O)NCCN | 368 |
| C-N | [CH2]CNS(=O)(=O)CC(C)(C)C + [NH2] | 370 |
| C-N | CC(C)(C)CS([NH])(=O)=O + [CH2]CN | 380 |
| C-H | CC(C)(C)CS(=O)(=O)NC[CH]N + [H] | 389 |
| C-H | CC(C)(C)CS(=O)(=O)N[CH]CN + [H] | 392 |
| C-H | CC(C)(C)[CH]S(=O)(=O)NCCN + [H] | 414 |
| N-H | CC(C)(C)CS(=O)(=O)NCC[NH] + [H] | 418 |
| N-H | CC(C)(C)CS(=O)(=O)[N]CCN + [H] | 424 |
| C-H | [CH2]C(C)(C)CS(=O)(=O)NCCN + [H] | 430 |